**Reaction enthalpies from bond strengths, calculated (gas phase, 298.15 K, bond dissociation enthalpies in kcal/mol, ±0.5 kcal/mol)**

CC(=O)ON1CCOC(F)C1 + N → NN1CCOC(F)C1 + CC(=O)O; broken N-O in CC(=O)ON1CCOC(F)C1 53.6, N-H in N 107.2; formed N-N in NN1CCOC(F)C1 63.9, O-H in CC(=O)O 109.3; ΔH 160.8 - 173.2 = -12.4 kcal/mol